Bond dissociation enthalpies, calculated (gas phase, 298.15 K, ±2 kJ/mol)

**C=CN1CCN(C(C)=O)CC1**

bond  radicals formed                                bond dissociation enthalpy (kJ/mol)
C-N   vinyl radical ([CH]=C) + CC(=O)N1CC[N]CC1      405.3
C-N   C=CN1CC[N]CC1 + acetyl radical (C[C]=O)        382.3
C-C   C=CN1CCN([C]=O)CC1 + methyl radical ([CH3])    361.1
C-H   [CH]=CN1CCN(C(C)=O)CC1 + hydrogen atom ([H])   475.4
C-H   C=[C]N1CCN(C(C)=O)CC1 + hydrogen atom ([H])    450.2
C-H   C=CN1[CH]CN(C(C)=O)CC1 + hydrogen atom ([H])   388.0
C-H   C=CN1C[CH]N(C(C)=O)CC1 + hydrogen atom ([H])   394.5
C-H   [CH2]C(=O)N1CCN(C=C)CC1 + hydrogen atom ([H])  414.8

**C=CN1CCN(C(F)(F)F)CC1**

bond  radicals formed                                 bond dissociation enthalpy (kJ/mol)
C-N   vinyl radical ([CH]=C) + FC(F)(F)N1CC[N]CC1     408.3
C-N   C=CN1CC[N]CC1 + F[C](F)F                        407.8
C-F   C=CN1CCN([C](F)F)CC1 + fluorine atom ([F])      523.8
C-H   [CH]=CN1CCN(C(F)(F)F)CC1 + hydrogen atom ([H])  470.2
C-H   C=[C]N1CCN(C(F)(F)F)CC1 + hydrogen atom ([H])   450.3
C-H   C=CN1[CH]CN(C(F)(F)F)CC1 + hydrogen atom ([H])  390.0
C-H   C=CN1C[CH]N(C(F)(F)F)CC1 + hydrogen atom ([H])  402.9

**C=CN1CCN(C(N)=O)CC1**

bond  radicals formed                               bond dissociation enthalpy (kJ/mol)
C-N   vinyl radical ([CH]=C) + NC(=O)N1CC[N]CC1     402.4
C-N   C=CN1CC[N]CC1 + N[C]=O                        373.5
C-N   C=CN1CCN([C]=O)CC1 + amino radical ([NH2])    395.6
C-H   [CH]=CN1CCN(C(N)=O)CC1 + hydrogen atom ([H])  469.3
C-H   C=[C]N1CCN(C(N)=O)CC1 + hydrogen atom ([H])   448.6
C-H   C=CN1[CH]CN(C(N)=O)CC1 + hydrogen atom ([H])  386.3
C-H   C=CN1C[CH]N(C(N)=O)CC1 + hydrogen atom ([H])  389.0
N-H   C=CN1CCN(C([NH])=O)CC1 + hydrogen atom ([H])  445.5